## Enthalpies of isomers of C13H15NO3, computed (gas phase, 298.15 K, ±1.1 kJ/mol)

| isomer | enthalpy above the lowest of these (kJ/mol) |
| --- | --- |
| CC(=O)C/C=C\C(=O)OCc1ccc(N)cc1 | 0 |
| CC(=O)C/C=C/C(=O)OCc1ccc(N)cc1 | 2 |